# Electron affinities of radicals, calculated (isolated molecules, 298.15 K, from a machine-learned potential, ±0.02 eV)

| radical | anion | electron affinity (eV) |
| --- | --- | --- |
| CSc1ccccc1C[NH] | CSc1ccccc1C[NH-] | 1.272 |
| CSc1ccccc1C[O] | CSc1ccccc1C[O-] | 2.262 |